Conformers of CC(=O)N[C@H]1CCC[C@H](C(C)=O)CO[C@@H]1N (computed, isolated molecules, atoms numbered as in the SMILES, hydrogens last, ±0.4 kJ/mol):

| conformer | shape | relative energy (kJ/mol) |
| --- | --- | --- |
| 1 | C1-C2-N4-C5 170°; C2-N4-C5-C6 75°; C8-C9-C10-C11 56°; O14-C15-N16-H35 -68° | 0.00 |
| 2 | C1-C2-N4-C5 -174°; C2-N4-C5-C6 144°; C8-C9-C10-C11 -180°; O14-C15-N16-H35 86°; hydrogen bond N16-H···O3 2.06 Å | 2.02 |
| 3 | C1-C2-N4-C5 177°; C2-N4-C5-C6 -57°; C8-C9-C10-C11 62°; O14-C15-N16-H35 -180° | 13.66 |
| 4 | C1-C2-N4-C5 -12°; C2-N4-C5-C6 139°; C8-C9-C10-C11 63°; O14-C15-N16-H35 60° | 17.66 |
| 5 | C1-C2-N4-C5 177°; C2-N4-C5-C6 156°; C8-C9-C10-C11 84°; O14-C15-N16-H35 60° | 18.54 |